Computed reaction enthalpies from bond strengths (isolated molecules, 298.15 K, bond dissociation enthalpies in kJ/mol, from a machine-learned potential, ±2 kJ/mol):

COc1ccc(-c2ccnc(CCl)n2)cc1 + C -> COc1ccc(-c2ccnc(C)n2)cc1 + CCl: ΔH 6.6 kJ/mol
  broken: C-C in COc1ccc(-c2ccnc(CCl)n2)cc1 410.3, C-H in C 438.0
  formed: C-C in COc1ccc(-c2ccnc(C)n2)cc1 426.9, C-H in CCl 414.8

OCc1cccnc1C1CC1 + C -> CC1CC1 + OCc1cccnc1: ΔH 35.4 kJ/mol
  broken: C-C in OCc1cccnc1C1CC1 457.0, C-H in C 438.0
  formed: C-C in CC1CC1 412.3, C-H in OCc1cccnc1 447.3

N#Cc1ccnc(F)n1 + F -> FF + N#Cc1ccncn1: ΔH 490.4 kJ/mol
  broken: F-C in N#Cc1ccnc(F)n1 540.3, F-H in F 570.3
  formed: F-F in FF 160.4, C-H in N#Cc1ccncn1 459.8